# Calculated enthalpies of isomers (gas phase, 298.15 K, from a machine-learned potential, ±0.2 kcal/mol)

## C7H9NO3

isomer: relative enthalpy (kcal/mol)
N#C[C@H](O)CC(=O)C[C@H]1CO1: 0.0
N#C[C@H](O)CC(=O)C[C@@H]1CO1: 0.4

## C8H16ClN

CC(C)(C)[C@H]1CN[C@H](Cl)C1: 0.0
CC(C)(C)[C@H]1CN[C@@H](Cl)C1: 0.2

## C14H24N2O2

O=C(O)[C@H]1CCN[C@H]2CC[C@H]3CCCNC[C@H]3[C@@H]21: 0.0
O=C(O)[C@H]1CCN[C@H]2CC[C@@H]3CCCNC[C@@H]3[C@@H]21: 1.2
O=C(O)[C@H]1CCN[C@H]2CC[C@@H]3CCCNC[C@H]3[C@H]21: 4.2
O=C(O)[C@H]1CCN[C@@H]2CC[C@H]3CCCNC[C@H]3[C@H]21: 7.1

## C8H15N4OPS

CP(C)[C@H]1CC[C@@H](NO)Nc2nsnc21: 0.0
CP(C)[C@H]1CC[C@H](NO)Nc2nsnc21: 0.3